# (BN)6 clusters (from a machine-learned potential, ±0.05 eV), computed

isomer,shape,neighbours per atom,relative energy (eV)
A,flat,2.0,0.0
B,flat,2.3,2.8
C,round,2.7,4.1
D,compact,3.0,4.2
E,flat,2.0,4.4
F,compact,2.5,4.5
G,flattened,2.2,4.7

Isomer A (Å):
atom,x,y,z
B,-1.234,-1.324,1.454
B,-1.735,0.991,-1.792
N,-0.159,-2.093,1.522
N,1.633,-2.131,-0.424
B,1.490,-1.389,-1.510
B,0.753,-2.131,0.564
N,-0.826,0.946,-2.753
N,-2.290,-0.536,1.332
N,-2.612,0.995,-0.802
B,0.243,0.170,-2.690
N,1.294,-0.625,-2.573
B,-2.477,0.240,0.277

Neighbours:
B: 6 with 2 N
N: 6 with 2 B

Isomer B (Å):
atom,x,y,z
B,-0.020,0.312,1.108
N,-0.019,-0.663,2.018
B,-0.020,0.087,3.186
N,-0.023,-0.074,4.633
B,-0.017,-0.402,5.934
N,-0.005,-0.004,7.204
N,-0.020,1.606,0.688
B,-0.017,2.004,1.958
N,-0.014,1.679,3.260
B,-0.007,1.517,4.707
N,0.011,2.266,5.875
B,0.007,1.291,6.784

Neighbours:
B: 4 with 2 N, 2 with 3 N
N: 4 with 2 B, 2 with 3 B

Isomer C (Å):
12
B6N6
B      -0.546      0.424      0.876
N      -0.005     -0.576      1.699
B       0.551      0.317      2.781
N      -0.575      1.665      0.481
B       0.508      2.068      1.316
N       0.594      1.794      2.802
N       2.180     -0.488      0.182
B       1.505     -0.657      1.428
N       1.970     -0.067      2.741
B       2.248      0.808      0.283
N       2.013      1.984      1.014
B       1.940      1.368      2.389

Neighbours:
B: 4 with 3 N, 2 with 2 N
N: 4 with 3 B, 2 with 2 B